**Computed conformers of CC(=O)CC[C@@H](OC(C)=O)C(=O)O (isolated molecules, atoms numbered as in the SMILES, hydrogens last, ±0.1 kcal/mol)**

| conformer | shape | energy above the lowest (kcal/mol) |
| --- | --- | --- |
| 1 | C1-C2-C4-C5 158°; C2-C4-C5-C6 -82°; C4-C5-C6-O7 -63°; C5-C6-O7-C8 -175°; C6-O7-C8-C9 -176° | 0.00 |
| 2 | C1-C2-C4-C5 -173°; C2-C4-C5-C6 68°; C4-C5-C6-O7 59°; C5-C6-O7-C8 -175°; C6-O7-C8-C9 -176° | 1.10 |
| 3 | C1-C2-C4-C5 178°; C2-C4-C5-C6 179°; C4-C5-C6-O7 63°; C5-C6-O7-C8 -172°; C6-O7-C8-C9 -175° | 1.32 |
| 4 | C1-C2-C4-C5 -160°; C2-C4-C5-C6 81°; C4-C5-C6-O7 -53°; C5-C6-O7-C8 -88°; C6-O7-C8-C9 173° | 1.89 |
| 5 | C1-C2-C4-C5 -177°; C2-C4-C5-C6 66°; C4-C5-C6-O7 50°; C5-C6-O7-C8 73°; C6-O7-C8-C9 180° | 2.61 |